Enthalpies of isomers of C6H13N3O, calculated (isolated molecules, 298.15 K, ±0.009 eV)

{"isomer": "ON[C@]12CCN[C@H]1CCN2", "delta_h_relative_to_the_lowest_isomer_listed_ev": 0.000}
{"isomer": "ON[C@]12CCN[C@@H]1CCN2", "delta_h_relative_to_the_lowest_isomer_listed_ev": 0.604}